Conformers, calculated (isolated molecules, atoms numbered as in the SMILES, hydrogens last, machine-learned potential, ±0.004 eV)

**FC(F)(F)c1ccc(-c2ncccc2CCl)cc1**

conformer	shape	ΔE (eV)
1	F1-C2-C5-C6 17°; C7-C8-C9-N10 135°; C13-C14-C15-Cl16 -80°	0.000
2	F1-C2-C5-C6 -150°; C7-C8-C9-N10 124°; C13-C14-C15-Cl16 81°	0.076

**FC(F)(F)c1ccc(-c2ncccc2S)cc1**

conformer	shape	ΔE (eV)
1	F1-C2-C5-C6 -33°; C7-C8-C9-N10 -45°; C13-C14-S15-H23 11°	0.000
2	F1-C2-C5-C6 -12°; C7-C8-C9-N10 48°; C13-C14-S15-H23 -162°	0.001
3	F1-C2-C5-C6 3°; C7-C8-C9-N10 -45°; C13-C14-S15-H23 9°	0.001
4	F1-C2-C5-C6 -147°; C7-C8-C9-N10 -128°; C13-C14-S15-H23 -162°	0.002